# Calculated conformers (isolated molecules, atoms numbered as in the SMILES, hydrogens last, ±0.4 kJ/mol)

## CS(=O)(=O)CS[C@@H]1Cc2nccc(/C=N/O)c2[C@@H]1F

conformer: shape | relative energy (kJ/mol)
1: C1-S2-C5-S6 59°; S2-C5-S6-C7 69°; C5-S6-C7-C8 166°; C12-C13-C14-N15 -179°; C14-N15-O16-H31 -180° | 0.0
2: C1-S2-C5-S6 58°; S2-C5-S6-C7 67°; C5-S6-C7-C8 167°; C12-C13-C14-N15 4°; C14-N15-O16-H31 180° | 0.2
3: C1-S2-C5-S6 -45°; S2-C5-S6-C7 -71°; C5-S6-C7-C8 -147°; C12-C13-C14-N15 -177°; C14-N15-O16-H31 180° | 3.2
4: C1-S2-C5-S6 61°; S2-C5-S6-C7 77°; C5-S6-C7-C8 -168°; C12-C13-C14-N15 3°; C14-N15-O16-H31 180° | 4.0
5: C1-S2-C5-S6 -58°; S2-C5-S6-C7 -78°; C5-S6-C7-C8 -70°; C12-C13-C14-N15 4°; C14-N15-O16-H31 -180° | 9.1

## CS(=O)(=O)CS[C@@H]1Cc2nccc(/C=N\O)c2[C@@H]1F

1: C1-S2-C5-S6 -50°; S2-C5-S6-C7 -71°; C5-S6-C7-C8 -140°; C12-C13-C14-N15 127°; C14-N15-O16-H31 175° | 0.0
2: C1-S2-C5-S6 -60°; S2-C5-S6-C7 -78°; C5-S6-C7-C8 -74°; C12-C13-C14-N15 20°; C14-N15-O16-H31 178° | 1.1
3: C1-S2-C5-S6 177°; S2-C5-S6-C7 68°; C5-S6-C7-C8 168°; C12-C13-C14-N15 19°; C14-N15-O16-H31 178° | 6.1
4: C1-S2-C5-S6 -59°; S2-C5-S6-C7 -77°; C5-S6-C7-C8 -69°; C12-C13-C14-N15 20°; C14-N15-O16-H31 178° | 7.3
5: C1-S2-C5-S6 60°; S2-C5-S6-C7 69°; C5-S6-C7-C8 163°; C12-C13-C14-N15 -139°; C14-N15-O16-H31 179° | 8.3

## CS(=O)(=O)CS[C@@H]1Cc2nccc(/C=N\O)c2[C@H]1F

1: C1-S2-C5-S6 62°; S2-C5-S6-C7 81°; C5-S6-C7-C8 -162°; C12-C13-C14-N15 2°; C14-N15-O16-H31 179° | 0.0
2: C1-S2-C5-S6 61°; S2-C5-S6-C7 80°; C5-S6-C7-C8 -168°; C12-C13-C14-N15 -133°; C14-N15-O16-H31 179° | 0.3
3: C1-S2-C5-S6 -57°; S2-C5-S6-C7 -71°; C5-S6-C7-C8 -54°; C12-C13-C14-N15 -18°; C14-N15-O16-H31 -178° | 2.1
4: C1-S2-C5-S6 58°; S2-C5-S6-C7 72°; C5-S6-C7-C8 32°; C12-C13-C14-N15 -8°; C14-N15-O16-H31 -179° | 3.8
5: C1-S2-C5-S6 57°; S2-C5-S6-C7 72°; C5-S6-C7-C8 34°; C12-C13-C14-N15 -16°; C14-N15-O16-H31 -178° | 3.8

## C=CCC[C@@H](Cl)C(F)F

1: C1-C2-C3-C4 -116°; C2-C3-C4-C5 63°; C3-C4-C5-Cl6 64°; C4-C5-C7-F8 175° | 0.0
2: C1-C2-C3-C4 -120°; C2-C3-C4-C5 -179°; C3-C4-C5-Cl6 67°; C4-C5-C7-F8 66° | 2.6
3: C1-C2-C3-C4 108°; C2-C3-C4-C5 56°; C3-C4-C5-Cl6 62°; C4-C5-C7-F8 66° | 3.6
4: C1-C2-C3-C4 12°; C2-C3-C4-C5 69°; C3-C4-C5-Cl6 66°; C4-C5-C7-F8 176° | 4.6
5: C1-C2-C3-C4 118°; C2-C3-C4-C5 -63°; C3-C4-C5-Cl6 171°; C4-C5-C7-F8 74° | 5.1

## C=CC[C@@H]1CCN1

1: C1-C2-C3-C4 117°; C2-C3-C4-C5 168° | 0.0
2: C1-C2-C3-C4 -110°; C2-C3-C4-C5 174° | 0.5
3: C1-C2-C3-C4 116°; C2-C3-C4-C5 -72° | 0.8
4: C1-C2-C3-C4 -123°; C2-C3-C4-C5 49° | 1.6
5: C1-C2-C3-C4 -1°; C2-C3-C4-C5 -73° | 3.0

## CC[C@@H](C)OS(C)(=O)=O

1: C1-C2-C3-C4 177°; C2-C3-O5-S6 135°; C3-O5-S6-C7 176° | 0.0
2: C1-C2-C3-C4 64°; C2-C3-O5-S6 112°; C3-O5-S6-C7 -179° | 3.3
3: C1-C2-C3-C4 -58°; C2-C3-O5-S6 104°; C3-O5-S6-C7 -178° | 4.2
4: C1-C2-C3-C4 -58°; C2-C3-O5-S6 161°; C3-O5-S6-C7 -157° | 5.1
5: C1-C2-C3-C4 -178°; C2-C3-O5-S6 -80°; C3-O5-S6-C7 164° | 10.1